Computed reaction enthalpies from bond strengths (isolated molecules, 298.15 K, bond dissociation enthalpies in kcal/mol, ±0.5 kcal/mol)

C#CCC=CCC#C + ammonia, N -> C#CCC=CCN + acetylene, C#C
Broken: C-C in C#CCC=CCC#C 110.6, N-H in ammonia, N 107.2
Formed: C-N in C#CCC=CCN 71.1, C-H in acetylene, C#C 133.2
ΔH = 217.8 - 204.3 = 13.5 kcal/mol